## Bond strengths (computed, isolated molecules, 298.15 K, machine-learned potential, ±2 kJ/mol)

### CNC(=O)C(N)C=O

bond: radicals formed; bond dissociation enthalpy (kJ/mol)
C-N: methyl radical ([CH3]) + [NH]C(=O)C(N)C=O; 419.5
C-N: C[NH] + NC([C]=O)C=O; 426.3
C-C: CN[C]=O + N[CH]C=O; 277.3
C-N: CNC(=O)[CH]C=O + amino radical ([NH2]); 331.9
C-C: CNC(=O)[CH]N + formyl radical ([CH]=O); 289.8
C-H: [CH2]NC(=O)C(N)C=O + hydrogen atom ([H]); 390.7
N-H: C[N]C(=O)C(N)C=O + hydrogen atom ([H]); 470.5
C-H: CNC(=O)[C](N)C=O + hydrogen atom ([H]); 321.2
N-H: CNC(=O)C([NH])C=O + hydrogen atom ([H]); 426.5
C-H: CNC(=O)C(N)[C]=O + hydrogen atom ([H]); 391.1

### CNC(=O)C(N)CCO

C-N: methyl radical ([CH3]) + [NH]C(=O)C(N)CCO; 417.2
C-N: C[NH] + NC([C]=O)CCO; 411.0
C-C: CN[C]=O + N[CH]CCO; 352.5
C-N: CNC(=O)[CH]CCO + amino radical ([NH2]); 345.6
C-C: CNC(=O)[CH]N + [CH2]CO; 320.6
C-C: [CH2]C(N)C(=O)NC + [CH2]O; 374.4
C-O: [CH2]CC(N)C(=O)NC + hydroxyl radical ([OH]); 401.6
C-H: [CH2]NC(=O)C(N)CCO + hydrogen atom ([H]); 388.1
N-H: C[N]C(=O)C(N)CCO + hydrogen atom ([H]); 459.2
C-H: CNC(=O)[C](N)CCO + hydrogen atom ([H]); 354.3
N-H: CNC(=O)C([NH])CCO + hydrogen atom ([H]); 420.1
C-H: CNC(=O)C(N)[CH]CO + hydrogen atom ([H]); 414.4
C-H: CNC(=O)C(N)C[CH]O + hydrogen atom ([H]); 385.6
O-H: CNC(=O)C(N)CC[O] + hydrogen atom ([H]); 446.5